Bond dissociation enthalpy by substituent, computed (isolated molecules, 298.15 K, ±0.5 kcal/mol):

| substituent | molecule | product | bond dissociation enthalpy (kcal/mol) |
| --- | --- | --- | --- |
| methylsulfonyl | CS(=O)(=O)NC(=S)NC(=O)O | CS(=O)(=O)[N]C(=S)NC(=O)O + [H] | 91.0 |
| methylthio | CSNC(=S)NC(=O)O | CS[N]C(=S)NC(=O)O + [H] | 91.7 |
| H | NC(=S)NC(=O)O | [NH]C(=S)NC(=O)O + [H] | 99.6 |
| trimethylsilyl | C[Si](C)(C)NC(=S)NC(=O)O | C[Si](C)(C)[N]C(=S)NC(=O)O + [H] | 100.4 |
| ethyl | CCNC(=S)NC(=O)O | CC[N]C(=S)NC(=O)O + [H] | 101.0 |
| methyl | CNC(=S)NC(=O)O | C[N]C(=S)NC(=O)O + [H] | 101.1 |